## Enthalpies of isomers of C6H6N2O3 (calculated, gas phase, 298.15 K, from a machine-learned potential, ±0.2 kcal/mol)

| isomer | ΔH relative to the lowest isomer listed (kcal/mol) |
| --- | --- |
| N#CC[C@@H]1NC(=O)[C@@H]1C(=O)O | 0.5 |
| N#CC[C@@H]1NC(=O)[C@H]1C(=O)O | 0.0 |